# Conformers of NC(=O)NS(=O)(=O)[C@H](B(O)O)c1nnc(C(=O)O)o1 (computed, gas phase, atoms numbered as in the SMILES, hydrogens last, ±0.4 kJ/mol)

conformer	shape	ΔE (kJ/mol)
1	H20-N1-C2-O3 160°; N1-C2-N4-S5 -179°; C2-N4-S5-O6 -60°; N4-S5-C8-B9 -166°; S5-C8-B9-O10 -138°; hydrogen bond O10-H···N13 1.93 Å; hydrogen bond O11-H···O6 1.97 Å; hydrogen bond O18-H···N14 2.23 Å	0.00
2	H20-N1-C2-O3 -7°; N1-C2-N4-S5 -177°; C2-N4-S5-O6 59°; N4-S5-C8-B9 74°; S5-C8-B9-O10 57°; hydrogen bond O10-H···O6 2.12 Å; hydrogen bond O11-H···N13 2.19 Å	13.99
3	H20-N1-C2-O3 -8°; N1-C2-N4-S5 25°; C2-N4-S5-O6 176°; N4-S5-C8-B9 152°; S5-C8-B9-O10 -116°; hydrogen bond N1-H···O7 2.09 Å	23.61
4	H20-N1-C2-O3 159°; N1-C2-N4-S5 179°; C2-N4-S5-O6 169°; N4-S5-C8-B9 -178°; S5-C8-B9-O10 136°; hydrogen bond O11-H···O6 2.22 Å	24.92
5	H20-N1-C2-O3 7°; N1-C2-N4-S5 -179°; C2-N4-S5-O6 169°; N4-S5-C8-B9 -179°; S5-C8-B9-O10 -44°; hydrogen bond O10-H···O6 2.19 Å	25.89